Calculated effects of one substituent (isolated molecules, 298.15 K, ±0.02 eV)

Bond dissociation enthalpy

substituent: molecule; product; bond dissociation enthalpy (eV)
hydroxymethyl: CC(=O)OCNC(=O)OCCO; CC(=O)O[CH]NC(=O)OCCO + [H]; 4.222
acetoxy: CC(=O)OCNC(=O)OCOC(C)=O; CC(=O)O[CH]NC(=O)OCOC(C)=O + [H]; 4.256
aminomethyl: CC(=O)OCNC(=O)OCCN; CC(=O)O[CH]NC(=O)OCCN + [H]; 4.288
amino: CC(=O)OCNC(=O)OCN; CC(=O)O[CH]NC(=O)OCN + [H]; 4.288
dimethylamino: CC(=O)OCNC(=O)OCN(C)C; CC(=O)O[CH]NC(=O)OCN(C)C + [H]; 4.289
cyclopropyl: CC(=O)OCNC(=O)OCC1CC1; CC(=O)O[CH]NC(=O)OCC1CC1 + [H]; 4.290
phenyl: CC(=O)OCNC(=O)OCc1ccccc1; CC(=O)O[CH]NC(=O)OCc1ccccc1 + [H]; 4.290
hydroxy: CC(=O)OCNC(=O)OCO; CC(=O)O[CH]NC(=O)OCO + [H]; 4.297
mercapto: CC(=O)OCNC(=O)OCS; CC(=O)O[CH]NC(=O)OCS + [H]; 4.298
formyl: CC(=O)OCNC(=O)OCC=O; CC(=O)O[CH]NC(=O)OCC=O + [H]; 4.300
trifluoromethyl: CC(=O)OCNC(=O)OCC(F)(F)F; CC(=O)O[CH]NC(=O)OCC(F)(F)F + [H]; 4.302
methylsulfonyl: CC(=O)OCNC(=O)OCS(C)(=O)=O; CC(=O)O[CH]NC(=O)OCS(C)(=O)=O + [H]; 4.305
nitro: CC(=O)OCNC(=O)OC[N+](=O)[O-]; CC(=O)O[CH]NC(=O)OC[N+](=O)[O-] + [H]; 4.308
vinyl: C=CCOC(=O)NCOC(C)=O; C=CCOC(=O)N[CH]OC(C)=O + [H]; 4.319
benzyl: CC(=O)OCNC(=O)OCCc1ccccc1; CC(=O)O[CH]NC(=O)OCCc1ccccc1 + [H]; 4.324
acetamido: CC(=O)NCOC(=O)NCOC(C)=O; CC(=O)NCOC(=O)N[CH]OC(C)=O + [H]; 4.324
carboxy: CC(=O)OCNC(=O)OCC(=O)O; CC(=O)O[CH]NC(=O)OCC(=O)O + [H]; 4.330
H: COC(=O)NCOC(C)=O; COC(=O)N[CH]OC(C)=O + [H]; 4.331
methoxycarbonyl: COC(=O)COC(=O)NCOC(C)=O; COC(=O)COC(=O)N[CH]OC(C)=O + [H]; 4.350
methoxy: COCOC(=O)NCOC(C)=O; COCOC(=O)N[CH]OC(C)=O + [H]; 4.396

bromo: OCC#CCBr; O[CH]C#CCBr + [H]; 3.577
acetoxy: CC(=O)OCC#CCO; CC(=O)OCC#C[CH]O + [H]; 3.595
hydroxy: OCC#CCO; O[CH]C#CCO + [H]; 3.595
methoxy: COCC#CCO; COCC#C[CH]O + [H]; 3.604
methylthio: CSCC#CCO; CSCC#C[CH]O + [H]; 3.605
nitro: O=[N+]([O-])CC#CCO; O=[N+]([O-])CC#C[CH]O + [H]; 3.608
mercapto: OCC#CCS; O[CH]C#CCS + [H]; 3.612
amino: NCC#CCO; NCC#C[CH]O + [H]; 3.613
tert-butyl: CC(C)(C)CC#CCO; CC(C)(C)CC#C[CH]O + [H]; 3.620
acetyl: CC(=O)CC#CCO; CC(=O)CC#C[CH]O + [H]; 3.622
ethyl: CCCC#CCO; CCCC#C[CH]O + [H]; 3.623
vinyl: C=CCC#CCO; C=CCC#C[CH]O + [H]; 3.626
methoxycarbonyl: COC(=O)CC#CCO; COC(=O)CC#C[CH]O + [H]; 3.628
acetamido: CC(=O)NCC#CCO; CC(=O)NCC#C[CH]O + [H]; 3.630
carboxy: O=C(O)CC#CCO; O=C(O)CC#C[CH]O + [H]; 3.630
carbamoyl: NC(=O)CC#CCO; NC(=O)CC#C[CH]O + [H]; 3.631
hydroxymethyl: OCC#CCCO; O[CH]C#CCCO + [H]; 3.632
trifluoromethyl: OCC#CCC(F)(F)F; O[CH]C#CCC(F)(F)F + [H]; 3.635
ethynyl: C#CCC#CCO; C#CCC#C[CH]O + [H]; 3.635
cyclopropyl: OCC#CCC1CC1; O[CH]C#CCC1CC1 + [H]; 3.637

Hydrolysis of the C(=O)-N bond with O

substituent: molecule; product; reaction enthalpy (eV)
H: CC(=O)Nc1cccc(S)c1; CC(=O)O + Nc1cccc(S)c1; 0.062
isopropyl: CC(C)CC(=O)Nc1cccc(S)c1; CC(C)CC(=O)O + Nc1cccc(S)c1; 0.088
hydroxymethyl: O=C(CCO)Nc1cccc(S)c1; Nc1cccc(S)c1 + O=C(O)CCO; 0.095
tert-butyl: CC(C)(C)CC(=O)Nc1cccc(S)c1; CC(C)(C)CC(=O)O + Nc1cccc(S)c1; 0.096
hydroxy: O=C(CO)Nc1cccc(S)c1; Nc1cccc(S)c1 + O=C(O)CO; 0.123
vinyl: C=CCC(=O)Nc1cccc(S)c1; C=CCC(=O)O + Nc1cccc(S)c1; 0.137
benzyl: O=C(CCc1ccccc1)Nc1cccc(S)c1; Nc1cccc(S)c1 + O=C(O)CCc1ccccc1; 0.148
acetoxy: CC(=O)OCC(=O)Nc1cccc(S)c1; CC(=O)OCC(=O)O + Nc1cccc(S)c1; 0.157
aminomethyl: NCCC(=O)Nc1cccc(S)c1; NCCC(=O)O + Nc1cccc(S)c1; 0.166
formyl: O=CCC(=O)Nc1cccc(S)c1; Nc1cccc(S)c1 + O=CCC(=O)O; 0.209
mercapto: O=C(CS)Nc1cccc(S)c1; Nc1cccc(S)c1 + O=C(O)CS; 0.210
acetyl: CC(=O)CC(=O)Nc1cccc(S)c1; CC(=O)CC(=O)O + Nc1cccc(S)c1; 0.223
cyano: N#CCC(=O)Nc1cccc(S)c1; N#CCC(=O)O + Nc1cccc(S)c1; 0.235
carboxy: O=C(O)CC(=O)Nc1cccc(S)c1; Nc1cccc(S)c1 + O=C(O)CC(=O)O; 0.236
dimethylamino: CN(C)CC(=O)Nc1cccc(S)c1; CN(C)CC(=O)O + Nc1cccc(S)c1; 0.238
ethynyl: C#CCC(=O)Nc1cccc(S)c1; C#CCC(=O)O + Nc1cccc(S)c1; 0.241
bromo: O=C(CBr)Nc1cccc(S)c1; Nc1cccc(S)c1 + O=C(O)CBr; 0.254
chloro: O=C(CCl)Nc1cccc(S)c1; Nc1cccc(S)c1 + O=C(O)CCl; 0.257
methoxy: COCC(=O)Nc1cccc(S)c1; COCC(=O)O + Nc1cccc(S)c1; 0.265
fluoro: O=C(CF)Nc1cccc(S)c1; Nc1cccc(S)c1 + O=C(O)CF; 0.273